**Tautomeric equilibria, computed (gas phase, 298.15 K, ±1.5 to 3 kJ/mol)**

tautomer A: tautomer B | ΔH (A to B) (kJ/mol) | ΔG (A to B) (kJ/mol) | B at equilibrium (%)
CC(O)=NCNCBr: CC(=O)NCNCBr | -61 | -64 | >99
C=C(O)NCNCBr: CC(=O)NCNCBr | -110 | -112 | >99
NCN=C(O)c1cccc(CN)c1: NCNC(=O)c1cccc(CN)c1 | -46 | -48 | >99
NC(O)=CC=C(C=O)C(=O)O: NC(=O)C=CC(C=O)C(=O)O | -40 | -37 | >99
N=C(O)C=CC(C=O)C(=O)O: NC(=O)C=CC(C=O)C(=O)O | -64 | -59 | >99
N=C(O)CC=C(C=O)C(=O)O: NC(=O)C=CC(C=O)C(=O)O | -41 | -42 | >99
NC(=O)C=CC(C=O)=C(O)O: NC(=O)C=CC(C=O)C(=O)O | -8 | -7 | 95
CS(=O)(=O)CNC(=O)C=[N+]([O-])O: CS(=O)(=O)CNC(=O)C[N+](=O)[O-] | -23 | -27 | >99
CS(=O)(=O)CN=C(O)C=[N+]([O-])O: CS(=O)(=O)CNC(=O)C[N+](=O)[O-] | -83 | -85 | >99
CS(=O)(=O)CNC(O)=C=[N+]([O-])O: CS(=O)(=O)CNC(=O)C[N+](=O)[O-] | -220 | -221 | >99
CS(=O)(=O)CNC(O)=C[N+](=O)[O-]: CS(=O)(=O)CNC(=O)C[N+](=O)[O-] | -36 | -40 | >99
CC(C)CC(=O)C(O)=C(N)O: CC(C)CC(=O)C(O)C(N)=O | -42 | -43 | >99
CC(C)=CC(O)C(O)C(=N)O: CC(C)CC(=O)C(O)C(N)=O | -118 | -115 | >99
CC(C)=CC(O)C(=O)C(N)O: CC(C)CC(=O)C(O)C(N)=O | -131 | -128 | >99
CC(C)CC(=O)C(=O)C(N)O: CC(C)CC(=O)C(O)C(N)=O | -94 | -90 | >99
C=C(O)Oc1ccc2cc(C(=O)OC)oc2c1: COC(=O)c1cc2ccc(OC(C)=O)cc2o1 | -103 | -105 | >99
COC(=O)C1CC(=O)N(C(=N)O)C1: COC(=O)C1CC(=O)N(C(N)=O)C1 | -63 | -66 | >99
COC(O)=C1C=C(O)N(C(N)=O)C1: COC(=O)C1CC(=O)N(C(N)=O)C1 | -191 | -189 | >99
COC(O)=C1C=C(O)N(C(=N)O)C1: COC(=O)C1CC(=O)N(C(N)=O)C1 | -261 | -259 | >99
COC(=O)C1C=C(O)N(C(N)=O)C1: COC(=O)C1CC(=O)N(C(N)=O)C1 | -93 | -94 | >99
OB(O)C=NC(O)=Cc1ccc(C(F)(F)F)cc1: O=C(Cc1ccc(C(F)(F)F)cc1)N=CB(O)O | -38 | -37 | >99